Computed positions (pm), a molecule relaxed and distorted. Atoms in the order of the SMILES, hydrogens last

ClC[C@@H]1C=C[C@H]([C@H]2CO2)C=C1:

959 zJ higher:
22
positions
Cl 42.6 304.7 -303.0
C -2.8 139.0 -251.8
C -95.9 126.5 -132.0
C -16.0 168.1 -23.9
C 14.2 80.0 99.4
C -35.8 -58.4 114.3
C 104.8 -156.2 115.3
C 154.1 -178.7 241.8
O 84.2 -262.1 167.0
C -113.8 -107.0 -9.9
C -151.7 -16.0 -119.8
H -67.9 113.1 -338.8
H 74.2 78.2 -253.6
H -183.6 195.2 -133.9
H 33.4 272.5 -15.9
H 77.0 121.0 170.1
H -83.0 -61.0 202.8
H 158.4 -136.6 32.9
H 259.1 -206.0 260.2
H 105.0 -130.3 351.2
H -154.9 -191.4 -14.7
H -187.9 -44.3 -203.7

Relaxed:
22
positions
Cl 29.8 305.6 -292.8
C -13.1 136.0 -255.9
C -91.8 124.4 -125.5
C -10.1 167.9 -7.5
C 19.4 88.4 95.3
C -24.8 -54.5 106.2
C 95.7 -145.4 116.7
C 151.4 -182.6 246.5
O 71.6 -274.9 171.6
C -110.9 -96.4 -9.0
C -140.6 -16.9 -111.8
H -72.0 100.1 -339.9
H 79.9 80.1 -250.1
H -178.1 191.1 -135.2
H 26.0 269.9 -8.6
H 79.5 127.0 176.8
H -80.9 -68.4 199.3
H 161.4 -145.5 30.3
H 255.9 -209.1 254.9
H 104.3 -144.6 336.4
H -149.3 -197.6 -6.1
H -203.4 -54.6 -191.8